Calculated bond dissociation enthalpies (isolated molecules, 298.15 K, ±2 kJ/mol)

CS(=O)(=O)C(NC(=O)c1ccccc1)C(N)=O:

bond,radicals formed,bond dissociation enthalpy (kJ/mol)
C-S,C[S](=O)=O + NC(=O)[CH]NC(=O)c1ccccc1,241
C-S,[CH3] + NC(=O)C(NC(=O)c1ccccc1)[S](=O)=O,301
C-C,CS(=O)(=O)[CH]NC(=O)c1ccccc1 + N[C]=O,344
C-H,CS(=O)(=O)[C](NC(=O)c1ccccc1)C(N)=O + [H],382
C-N,CS(=O)(=O)[CH]C(N)=O + [NH]C(=O)c1ccccc1,406
C-N,CS(=O)(=O)C([NH])C(N)=O + O=[C]c1ccccc1,415
C-C,CS(=O)(=O)C(N[C]=O)C(N)=O + [c]1ccccc1,437
C-H,[CH2]S(=O)(=O)C(NC(=O)c1ccccc1)C(N)=O + [H],440
C-N,CS(=O)(=O)C([C]=O)NC(=O)c1ccccc1 + [NH2],449
C-H,CS(=O)(=O)C(NC(=O)c1[c]cccc1)C(N)=O + [H],467
N-H,CS(=O)(=O)C([N]C(=O)c1ccccc1)C(N)=O + [H],470
C-H,CS(=O)(=O)C(NC(=O)c1cc[c]cc1)C(N)=O + [H],473
C-H,CS(=O)(=O)C(NC(=O)c1c[c]ccc1)C(N)=O + [H],473
N-H,CS(=O)(=O)C(NC(=O)c1ccccc1)C([NH])=O + [H],486

COC(C)(O)CC(=O)O:

bond,radicals formed,bond dissociation enthalpy (kJ/mol)
C-O,[CH3] + CC([O])(O)CC(=O)O,358
C-C,CO[C](C)O + [CH2]C(=O)O,360
C-O,C[O] + C[C](O)CC(=O)O,373
C-C,CO[C](O)CC(=O)O + [CH3],377
C-C,[CH2]C(C)(O)OC + O=[C]O,403
C-H,[CH2]OC(C)(O)CC(=O)O + [H],403
C-H,COC(C)(O)[CH]C(=O)O + [H],418
C-O,CO[C](C)CC(=O)O + [OH],429
C-H,[CH2]C(O)(CC(=O)O)OC + [H],432
O-H,COC(C)([O])CC(=O)O + [H],462
C-O,COC(C)(O)C[C]=O + [OH],464
O-H,COC(C)(O)CC([O])=O + [H],466

CC#CC(=S)Cc1ccc([N+](=O)[O-])cc1:

bond,radicals formed,bond dissociation enthalpy (kJ/mol)
C-C,CC#C[C]=S + [CH2]c1ccc([N+](=O)[O-])cc1,271
C-N,CC#CC(=S)Cc1cc[c]cc1 + O=[N+][O-],309
C-H,CC#CC(=S)[CH]c1ccc([N+](=O)[O-])cc1 + [H],325
C-C,[CH2]C(=S)C#CC + O=[N+]([O-])c1cc[c]cc1,363
C-H,[CH2]C#CC(=S)Cc1ccc([N+](=O)[O-])cc1 + [H],363
C-H,CC#CC(=S)Cc1[c]cc([N+](=O)[O-])cc1 + [H],475
C-H,CC#CC(=S)Cc1c[c]c([N+](=O)[O-])cc1 + [H],483
C-C,[C]#CC + O=[N+]([O-])c1ccc(C[C]=S)cc1,507
C-C,[CH3] + [C]#CC(=S)Cc1ccc([N+](=O)[O-])cc1,511

NCC1CCC(c2ccccc2)C1=O:

bond,radicals formed,bond dissociation enthalpy (kJ/mol)
C-C,[CH2]N + O=C1[CH]CCC1c1ccccc1,314
C-H,NCC1CC[C](c2ccccc2)C1=O + [H],331
C-N,[NH2] + [CH2]C1CCC(c2ccccc2)C1=O,363
C-H,NC[C]1CCC(c2ccccc2)C1=O + [H],374
C-H,N[CH]C1CCC(c2ccccc2)C1=O + [H],380
C-C,NCC1CC[CH]C1=O + [c]1ccccc1,389
C-H,NCC1C[CH]C(c2ccccc2)C1=O + [H],410
C-H,NCC1[CH]CC(c2ccccc2)C1=O + [H],416
N-H,[NH]CC1CCC(c2ccccc2)C1=O + [H],418
C-H,NCC1CCC(c2[c]cccc2)C1=O + [H],467
C-H,NCC1CCC(c2c[c]ccc2)C1=O + [H],470
C-H,NCC1CCC(c2cc[c]cc2)C1=O + [H],472

COC(=O)C1CCC(OC)CC1:

bond,radicals formed,bond dissociation enthalpy (kJ/mol)
C-O,COC(=O)C1CCC([O])CC1 + [CH3],350
C-O,COC(=O)C1CC[CH]CC1 + C[O],363
C-O,[CH3] + COC1CCC(C([O])=O)CC1,365
C-H,COC(=O)[C]1CCC(OC)CC1 + [H],380
C-C,CO[C]=O + COC1CC[CH]CC1,389
C-H,CO[C]1CCC(C(=O)OC)CC1 + [H],399
C-H,[CH2]OC1CCC(C(=O)OC)CC1 + [H],399
C-H,[CH2]OC(=O)C1CCC(OC)CC1 + [H],416
C-H,COC(=O)C1[CH]CC(OC)CC1 + [H],417
C-H,COC(=O)C1C[CH]C(OC)CC1 + [H],418
C-O,C[O] + COC1CCC([C]=O)CC1,418

CN(C)c1cc(C(=O)O)[nH]n1:

bond,radicals formed,bond dissociation enthalpy (kJ/mol)
C-N,[CH3] + C[N]c1cc(C(=O)O)[nH]n1,301
N-H,CN(C)C1=N[N]C(C(=O)O)=C1 + [H],383
C-H,[CH2]N(C)c1cc(C(=O)O)[nH]n1 + [H],383
C-N,C[N]C + O=C(O)c1c[c]n[nH]1,429
C-O,CN(C)c1cc([C]=O)[nH]n1 + [OH],462
O-H,CN(C)c1cc(C([O])=O)[nH]n1 + [H],467
C-C,CN(C)c1c[c][nH]n1 + O=[C]O,476
C-H,CN(C)c1[c]c(C(=O)O)[nH]n1 + [H],506